Reaction enthalpies from bond strengths (calculated, gas phase, 298.15 K, bond dissociation enthalpies in kJ/mol, machine-learned potential, ±2 kJ/mol)

C#CCNC(=O)CCl + hydrogen sulfide, S → C#CCS + NC(=O)CCl
Broken: C-N in C#CCNC(=O)CCl 357, S-H in hydrogen sulfide, S 380
Formed: C-S in C#CCS 257, N-H in NC(=O)CCl 481
ΔH = 737 - 738 = -1 kJ/mol